Heats of reaction, calculated (isolated molecules, 298.15 K, from a machine-learned potential, ±0.7 kcal/mol):

| reaction | type | heat of reaction (kcal/mol) | ΔG (kcal/mol) |
| --- | --- | --- | --- |
| O=C(OCCO)C(O)C(F)(F)F + ClCl → O=C(OCCO)C(O)(Cl)C(F)(F)F + Cl | chlorination of a saturated carbon | -26.8 | -25.8 |
| O=C(OCCO)C(O)C(F)(F)F + C → CC(O)C(=O)OCCO + FC(F)F | exchange of groups with methane | 2.4 | 0.3 |
| O=C(OCCO)C(O)C(F)(F)F → O=C(OCCO)C(=O)C(F)(F)F + [H][H] | loss of hydrogen from the alcohol | 30.6 | 21.4 |
| O=C(OCCO)C(O)C(F)(F)F → O=CCOC(=O)C(O)C(F)(F)F + [H][H] | loss of hydrogen from the alcohol | 20.5 | 12.1 |
| O=C(OCCO)C(O)C(F)(F)F + O → O=C(O)C(O)C(F)(F)F + OCCO | hydrolysis of the C(=O)-O bond | 4.5 | 3.0 |
| O=C(OCCO)C(O)C(F)(F)F + ClCl → O=C(OCC(O)Cl)C(O)C(F)(F)F + Cl | chlorination of a saturated carbon | -32.6 | -31.3 |
| O=C(OCCO)C(O)C(F)(F)F + C → CCOC(=O)C(O)C(F)(F)F + CO | exchange of groups with methane | 5.1 | 3.1 |
| O=C(OCCO)C(O)C(F)(F)F → C=COC(=O)C(O)C(F)(F)F + O | loss of water | 9.8 | -1.6 |
| COC(=O)CNC(=O)CC(C)=O + O → CC(=O)CC(=O)NCC(=O)O + CO | hydrolysis of the C(=O)-O bond | 5.1 | 4.3 |
| COC(=O)CNC(=O)CC(C)=O + [H][H] → COC(=O)CNC(=O)CC(C)O | hydrogenation of the C=O bond | -17.2 | -7.1 |
| COC(=O)CNC(=O)CC(C)=O + C → CC=O + CCC(=O)NCC(=O)OC | exchange of groups with methane | 9.3 | 6.4 |
| COC(=O)CNC(=O)CC(C)=O + NO → COC(=O)CNC(=O)CC(C)=NO + O | oxime formation | -12.1 | -10.4 |
| COC(=O)CNC(=O)CC(C)=O + C → CNC(=O)CC(C)=O + COC(C)=O | exchange of groups with methane | 2.9 | -1.0 |
| COC(=O)CNC(=O)CC(C)=O + CO → COC(=O)CNC(=O)CC(C)(O)OC | addition of methanol to the carbonyl group | -10.0 | 3.6 |
| COC(=O)CNC(=O)CC(C)=O + C#N → COC(=O)CNC(=O)CC(C)(O)C#N | addition of hydrogen cyanide to the carbonyl group | -14.1 | -2.2 |
| COC(=O)CNC(=O)CC(C)=O + O → CC(=O)CC(=O)O + COC(=O)CN | hydrolysis of the C(=O)-N bond | 7.7 | 5.2 |
| CC(=O)NC1CC(S)CO1 + C → CC + O=CNC1CC(S)CO1 | exchange of groups with methane | 9.5 | 8.6 |
| CC(=O)NC1CC(S)CO1 + ClCl → O=C(CCl)NC1CC(S)CO1 + Cl | chlorination of a saturated carbon | -25.6 | -24.7 |
| CC(=O)NC1CC(S)CO1 + O → CC(=O)O + NC1CC(S)CO1 | hydrolysis of the C(=O)-N bond | 2.7 | 0.7 |
| CC(=O)NC1CC(S)CO1 + ClCl → CC(=O)NC1CC(S)C(Cl)O1 + Cl | chlorination of a saturated carbon | -35.0 | -35.0 |
| Cc1cocc1Cl + ClCl → Cc1coc(Cl)c1Cl + Cl | chlorination of the aromatic ring | -26.2 | -25.8 |
| Cc1cocc1Cl + ClCl → Cc1c(Cl)coc1Cl + Cl | chlorination of the aromatic ring | -27.0 | -26.7 |
| Cc1cocc1Cl + O[N+](=O)[O-] → Cc1c(Cl)coc1[N+](=O)[O-] + O | nitration of the aromatic ring with nitric acid | -25.2 | -24.1 |
| Cc1cocc1Cl + ClCl → ClCc1cocc1Cl + Cl | chlorination of a saturated carbon | -25.9 | -25.3 |
| Cc1cocc1Cl + O[N+](=O)[O-] → Cc1coc([N+](=O)[O-])c1Cl + O | nitration of the aromatic ring with nitric acid | -23.0 | -21.7 |